Geometry and vibrations, computed (isolated molecules, Å, at the energy minimum)

**C/C=C/C=C\c1ccc(C#N)cc1, C12H11N**

Vibrational wavenumbers, cm⁻¹: 36, 58, 87, 131, 137, 174, 202, 216, 264, 296, 397, 413, 416, 472, 512, 548, 562, 631, 658, 712, 747, 772, 829, 835, 857, 875, 948, 974, 980, 995, 1019, 1039, 1065, 1083, 1128, 1146, 1197, 1215, 1227, 1255, 1306, 1318, 1333, 1343, 1418, 1432, 1451, 1488, 1499, 1545, 1597, 1650, 1658, 1703, 2278, 3032, 3093, 3120, 3142, 3147, 3166, 3170, 3186, 3198, 3210, 3212
Zero-point energy: 507.2 kJ/mol
Entropy at 298.15 K (vibrations below 60 cm^-1 counted as 60): 459.3 J/(mol K)
Rotational constants (GHz): 1.746, 0.346, 0.300

24
C12H11N
C -1.8578 -3.5360 -1.3298
C -0.7573 -3.2436 -0.3653
C -0.2576 -2.0212 -0.1323
C 0.8369 -1.7886 0.7919
C 1.3751 -0.6039 1.1399
C 0.9252 0.7310 0.7233
C -0.4285 1.0747 0.6336
C -0.8160 2.3464 0.2404
C 0.1519 3.3046 -0.0651
C -0.2456 4.6194 -0.4756
N -0.5667 5.6814 -0.8090
C 1.5070 2.9862 0.0431
C 1.8816 1.7141 0.4422
H -2.2095 -2.6263 -1.8127
H -2.7027 -4.0072 -0.8260
H -1.5234 -4.2285 -2.1035
H -0.3404 -4.0855 0.1789
H -0.6617 -1.1762 -0.6767
H 1.2931 -2.6798 1.2084
H 2.2562 -0.6185 1.7701
H -1.1815 0.3482 0.9018
H -1.8626 2.6063 0.1784
H 2.2527 3.7342 -0.1833
H 2.9315 1.4689 0.5274

**C=C(NS(=O)(=O)[C@@H]1CCCN1)c1ccc(O)cc1, C12H16N2O3S**

Vibrational wavenumbers, cm⁻¹: 18, 29, 32, 56, 68, 95, 138, 141, 189, 220, 235, 257, 296, 310, 355, 376, 397, 407, 422, 455, 486, 523, 546, 555, 595, 620, 640, 661, 686, 695, 714, 746, 755, 823, 826, 844, 854, 860, 879, 904, 924, 931, 956, 960, 983, 993, 1006, 1032, 1083, 1107, 1118, 1134, 1148, 1177, 1188, 1196, 1214, 1233, 1253, 1284, 1296, 1312, 1315, 1329, 1334, 1346, 1358, 1361, 1379, 1398, 1452, 1455, 1467, 1491, 1508, 1534, 1557, 1637, 1664, 1689, 3033, 3074, 3082, 3094, 3105, 3122, 3139, 3159, 3171, 3185, 3201, 3209, 3257, 3550, 3555, 3840
Zero-point energy: 725.4 kJ/mol
Entropy at 298.15 K (vibrations below 60 cm^-1 counted as 60): 552.1 J/(mol K)
Rotational constants (GHz): 0.605, 0.274, 0.220

34
C12H16N2O3S
C 0.3413 -3.0700 1.9451
C 0.2419 -1.8625 1.3821
N -1.0319 -1.2898 1.0964
S -1.4932 -1.0802 -0.4926
O -2.9130 -1.2832 -0.4899
O -0.6488 -1.8569 -1.3486
C -1.1275 0.6547 -0.8460
C -2.0448 1.5937 -0.0517
C -2.9907 2.2023 -1.1070
C -2.8091 1.3193 -2.3380
N -1.3956 0.9481 -2.2313
C 1.4052 -1.0056 1.0840
C 2.5251 -1.5269 0.4406
C 3.6350 -0.7296 0.1887
C 3.6302 0.6049 0.5797
O 4.6844 1.4378 0.3578
C 2.5164 1.1434 1.2184
C 1.4135 0.3406 1.4613
H 1.3011 -3.4405 2.2700
H -0.5308 -3.6869 2.1081
H -1.8022 -1.7286 1.5840
H -0.0684 0.7537 -0.6115
H -2.5916 1.0442 0.7112
H -1.4526 2.3567 0.4482
H -4.0232 2.2272 -0.7675
H -2.6808 3.2192 -1.3392
H -2.9791 1.8561 -3.2690
H -3.4784 0.4566 -2.2962
H -1.0996 0.2100 -2.8559
H 2.5140 -2.5565 0.1116
H 4.4953 -1.1408 -0.3241
H 5.3785 0.9529 -0.0939
H 2.5329 2.1816 1.5166
H 0.5467 0.7552 1.9586

**FCC/N=C\c1ccc(C(F)(F)F)cc1, C10H9F4N**

Vibrational wavenumbers, cm⁻¹: 4, 42, 64, 69, 105, 130, 179, 207, 264, 295, 332, 386, 403, 415, 432, 502, 524, 582, 589, 609, 643, 694, 745, 785, 830, 856, 871, 888, 904, 953, 985, 1010, 1038, 1064, 1090, 1092, 1130, 1144, 1178, 1205, 1211, 1221, 1263, 1295, 1324, 1347, 1360, 1383, 1410, 1427, 1445, 1497, 1510, 1555, 1622, 1667, 1702, 3033, 3070, 3084, 3098, 3135, 3183, 3207, 3209, 3222
Zero-point energy: 464.9 kJ/mol
Entropy at 298.15 K (vibrations below 60 cm^-1 counted as 60): 487.9 J/(mol K)
Rotational constants (GHz): 1.356, 0.262, 0.237

24
C10H9F4N
F 1.5776 2.2630 -2.1368
C 2.7058 2.2345 -1.3226
C 2.3962 1.5061 -0.0391
N 1.4925 2.2955 0.7757
C 0.3310 1.8664 1.0686
C -0.3366 0.5939 0.6850
C -0.4328 0.1607 -0.6372
C -1.0916 -1.0264 -0.9391
C -1.6544 -1.7825 0.0802
C -2.3290 -3.0888 -0.2161
F -2.6006 -3.2372 -1.5147
F -3.4830 -3.2117 0.4512
F -1.5630 -4.1284 0.1473
C -1.5804 -1.3519 1.4021
C -0.9356 -0.1614 1.6968
H 3.4935 1.7248 -1.8748
H 2.9905 3.2653 -1.1225
H 3.3344 1.4262 0.5141
H 2.0441 0.4961 -0.2602
H -0.2553 2.5054 1.7273
H -0.0084 0.7593 -1.4298
H -1.1728 -1.3562 -1.9638
H -2.0340 -1.9382 2.1882
H -0.8880 0.1855 2.7205

**Cl[C@@H](COc1ccccc1)[C@H]1CO1, C10H11ClO2**

Vibrational wavenumbers, cm⁻¹: 29, 40, 74, 94, 127, 165, 227, 241, 300, 329, 418, 428, 439, 514, 532, 622, 669, 702, 752, 765, 824, 832, 865, 871, 899, 952, 978, 998, 1001, 1017, 1033, 1048, 1100, 1103, 1129, 1157, 1171, 1172, 1194, 1199, 1236, 1281, 1285, 1294, 1315, 1337, 1360, 1419, 1464, 1492, 1507, 1536, 1537, 1639, 1654, 3014, 3071, 3103, 3117, 3173, 3185, 3192, 3206, 3213, 3215, 3220
Zero-point energy: 502.8 kJ/mol
Entropy at 298.15 K (vibrations below 60 cm^-1 counted as 60): 459.2 J/(mol K)
Rotational constants (GHz): 1.465, 0.329, 0.306

24
C10H11ClO2
Cl 2.3618 0.4740 -2.3288
C 0.5751 0.4233 -2.2999
C 0.0828 -0.4419 -1.1632
O 0.4652 0.1671 0.0492
C 0.1604 -0.4943 1.2019
C -0.5805 -1.6703 1.2564
C -0.8350 -2.2575 2.4960
C -0.3608 -1.6858 3.6658
C 0.3807 -0.5069 3.5967
C 0.6427 0.0879 2.3745
C 0.0518 1.8270 -2.2215
C -0.3030 2.5430 -3.4391
O -1.3158 1.9487 -2.6144
H 0.2575 -0.0260 -3.2389
H -1.0078 -0.5038 -1.2371
H 0.5087 -1.4446 -1.2436
H -0.9644 -2.1329 0.3607
H -1.4125 -3.1703 2.5346
H -0.5624 -2.1487 4.6206
H 0.7588 -0.0513 4.5008
H 1.2206 0.9977 2.3015
H 0.3273 2.3821 -1.3341
H -0.2969 3.6243 -3.4417
H -0.1542 2.0590 -4.3963